## Vibrations of CCNc1cc(CO)nnc1NC(=O)[C@@H]1[C@@H](CCO)CO[C@@H]1Br, C14H21BrN4O4, computed (gas phase, harmonic)

Frequencies (harmonic, cm-1): 19, 32, 43, 54, 57, 73, 82, 100, 116, 122, 131, 138, 148, 165, 182, 192, 216, 237, 276, 281, 299, 305, 325, 330, 358, 393, 406, 433, 436, 443, 473, 490, 520, 548, 559, 594, 628, 640, 655, 708, 763, 768, 784, 796, 826, 830, 851, 880, 884, 897, 945, 948, 965, 988, 1023, 1030, 1038, 1044, 1066, 1094, 1104, 1112, 1118, 1137, 1153, 1166, 1168, 1178, 1189, 1216, 1219, 1243, 1256, 1268, 1275, 1284, 1291, 1297, 1309, 1314, 1325, 1334, 1348, 1358, 1386, 1392, 1405, 1424, 1425, 1439, 1452, 1461, 1479, 1485, 1502, 1507, 1516, 1520, 1524, 1529, 1534, 1554, 1610, 1638, 1737, 2996, 3008, 3015, 3025, 3036, 3040, 3055, 3061, 3063, 3066, 3071, 3087, 3116, 3118, 3132, 3153, 3206, 3378, 3605, 3694, 3775
Zero-point energy: 9.826 eV
Entropy at 298.15 K (vibrations below 60 cm^-1 counted as 60): 676.1 J/(mol K)
Rotational constants (GHz): 0.302, 0.128, 0.101